**Conformers, calculated (gas phase, atoms numbered as in the SMILES, hydrogens last, machine-learned potential, ±0.004 eV)**

OC[C@@H]1O[C@@H]1[SiH3]:

conformer  shape                               energy above the lowest (eV)
1          H7-O1-C2-C3 -54°; O1-C2-C3-O4 38°   0.000
2          H7-O1-C2-C3 60°; O1-C2-C3-O4 -74°   0.076
3          H7-O1-C2-C3 170°; O1-C2-C3-O4 145°  0.132
4          H7-O1-C2-C3 176°; O1-C2-C3-O4 50°   0.153
5          H7-O1-C2-C3 177°; O1-C2-C3-O4 -89°  0.156

OC[C@@H]1O[C@H]1[SiH3]:

conformer  shape                               energy above the lowest (eV)
1          H7-O1-C2-C3 -48°; O1-C2-C3-O4 39°   0.000
2          H7-O1-C2-C3 59°; O1-C2-C3-O4 -75°   0.035
3          H7-O1-C2-C3 -64°; O1-C2-C3-O4 163°  0.096
4          H7-O1-C2-C3 169°; O1-C2-C3-O4 161°  0.112
5          H7-O1-C2-C3 179°; O1-C2-C3-O4 -87°  0.124

CC(=O)CBCCF:

conformer  shape                                                                    energy above the lowest (eV)
1          C1-C2-C4-B5 -90°; C2-C4-B5-C6 -15°; C4-B5-C6-C7 127°; B5-C6-C7-F8 -55°   0.000
2          C1-C2-C4-B5 101°; C2-C4-B5-C6 89°; C4-B5-C6-C7 13°; B5-C6-C7-F8 62°      0.011
3          C1-C2-C4-B5 100°; C2-C4-B5-C6 7°; C4-B5-C6-C7 174°; B5-C6-C7-F8 177°     0.016
4          C1-C2-C4-B5 -101°; C2-C4-B5-C6 157°; C4-B5-C6-C7 146°; B5-C6-C7-F8 -61°  0.058
5          C1-C2-C4-B5 -85°; C2-C4-B5-C6 167°; C4-B5-C6-C7 2°; B5-C6-C7-F8 60°      0.095

CSCC(=S)OCc1ccc(F)cc1:

conformer  shape                                                                                     energy above the lowest (eV)
1          C1-S2-C3-C4 -74°; S2-C3-C4-S5 99°; C3-C4-O6-C7 174°; C4-O6-C7-C8 -173°; O6-C7-C8-C9 61°   0.000
2          C1-S2-C3-C4 77°; S2-C3-C4-S5 -96°; C3-C4-O6-C7 -174°; C4-O6-C7-C8 178°; O6-C7-C8-C9 112°  0.001
3          C1-S2-C3-C4 -75°; S2-C3-C4-S5 100°; C3-C4-O6-C7 173°; C4-O6-C7-C8 -170°; O6-C7-C8-C9 49°  0.001
4          C1-S2-C3-C4 74°; S2-C3-C4-S5 -99°; C3-C4-O6-C7 -178°; C4-O6-C7-C8 -87°; O6-C7-C8-C9 113°  0.018
5          C1-S2-C3-C4 83°; S2-C3-C4-S5 109°; C3-C4-O6-C7 177°; C4-O6-C7-C8 -173°; O6-C7-C8-C9 96°   0.033

O=CCOC(=O)O:

conformer  shape                                                                   energy above the lowest (eV)
1          O1-C2-C3-O4 0°; C2-C3-O4-C5 74°; C3-O4-C5-O6 7°; O4-C5-O7-H11 -180°     0.000
2          O1-C2-C3-O4 -179°; C2-C3-O4-C5 70°; C3-O4-C5-O6 -2°; O4-C5-O7-H11 180°  0.003
3          O1-C2-C3-O4 171°; C2-C3-O4-C5 171°; C3-O4-C5-O6 -1°; O4-C5-O7-H11 180°  0.035
4          O1-C2-C3-O4 1°; C2-C3-O4-C5 76°; C3-O4-C5-O6 8°; O4-C5-O7-H11 4°        0.055

CS(=O)(=O)CSCC=O:

conformer  shape                                                                   energy above the lowest (eV)
1          C1-S2-C5-S6 61°; S2-C5-S6-C7 73°; C5-S6-C7-C8 63°; S6-C7-C8-O9 -5°      0.000
2          C1-S2-C5-S6 -61°; S2-C5-S6-C7 -82°; C5-S6-C7-C8 -71°; S6-C7-C8-O9 99°   0.005
3          C1-S2-C5-S6 -53°; S2-C5-S6-C7 -62°; C5-S6-C7-C8 93°; S6-C7-C8-O9 19°    0.005
4          C1-S2-C5-S6 -61°; S2-C5-S6-C7 -72°; C5-S6-C7-C8 115°; S6-C7-C8-O9 119°  0.048
5          C1-S2-C5-S6 -177°; S2-C5-S6-C7 68°; C5-S6-C7-C8 53°; S6-C7-C8-O9 1°     0.072